**Reaction enthalpies from bond strengths, calculated (isolated molecules, 298.15 K, bond dissociation enthalpies in kJ/mol, ±2 kJ/mol)**

C#Cc1cocn1 + chlorine, ClCl -> hydrogen chloride, Cl + C#Cc1ncoc1Cl; broken H-C in C#Cc1cocn1 511.4, Cl-Cl in chlorine, ClCl 242.0; formed H-Cl in hydrogen chloride, Cl 431.1, C-Cl in C#Cc1ncoc1Cl 427.2; ΔH 753.4 - 858.3 = -104.9 kJ/mol